Relaxed molecules, calculated positions (Å). Atoms in no particular order

atom x y z
C1 0.045 -1.472 -2.614
O2 1.684 1.847 -1.074
H3 -0.864 -0.118 1.193
H4 1.217 0.342 -3.024
C5 0.660 1.315 0.955
H6 -0.494 0.577 -3.427
C7 0.353 -1.309 -1.111
C8 -1.242 0.012 3.827
C9 0.198 0.057 -2.771
H10 -0.212 -1.907 -0.400
C11 -0.020 0.195 -1.254
H12 -1.334 0.128 4.897
H13 0.267 1.460 3.614
C14 -0.368 0.737 3.118
H15 -1.883 -0.714 3.345
H16 0.705 -2.110 -3.196
H17 -1.074 0.348 -1.011
H18 -0.985 -1.790 -2.770
H19 1.315 2.036 1.430
H20 1.418 -1.420 -0.906
C21 0.834 1.183 -0.506
C22 -0.220 0.605 1.681

Bonds of each atom but hydrogen, with their lengths:
C1: C7 1.543, C9 1.545, H16 1.087, H18 1.089
O2: C21 1.219
C5: H19 1.084, C21 1.477, C22 1.344
C7: C1 1.543, H10 1.087, C11 1.556, H20 1.090
C8: H12 1.080, C14 1.339, H15 1.082
C9: C1 1.545, H4 1.088, H6 1.086, C11 1.539
C11: C7 1.556, C9 1.539, H17 1.092, C21 1.505
C14: C8 1.339, H13 1.083, C22 1.451
C21: O2 1.219, C5 1.477, C11 1.505
C22: H3 1.084, C5 1.344, C14 1.451

Double bonds: O2=C21, C5=C22, C8=C14

SMILES: C=C/C=C/C(=O)C1CCC1

Atoms in the order of the SMILES: C8, C14, C22, C5, C21, O2, C11, C7, C1, C9

atom x y z
H1 0.350 4.011 1.983
N2 0.261 -0.180 0.143
H3 1.484 -1.194 -3.918
C4 -0.228 -1.241 -2.666
N5 -0.910 -2.256 0.151
H6 0.594 -2.710 -3.956
C7 0.069 1.418 1.982
H8 -0.076 -1.277 -4.776
H9 -1.581 -0.476 2.931
O10 0.472 -1.671 -1.569
C11 -0.280 0.112 1.326
O12 -0.387 1.741 3.051
C13 -0.102 -1.344 -0.364
H14 -2.103 -2.671 1.774
O15 -1.261 -0.646 -2.578
H16 1.929 3.880 1.159
O17 0.910 2.148 1.261
C18 -1.436 -1.940 1.335
C19 1.245 3.410 1.854
C20 -1.154 -0.744 1.978
H21 1.717 3.257 2.821
C22 0.487 -1.628 -3.920

Bonds of each atom but hydrogen, with their lengths:
N2: C11 1.333, C13 1.320
C4: O10 1.371, O15 1.195, C22 1.494
N5: C13 1.323, C18 1.334
C7: C11 1.503, O12 1.206, O17 1.327
O10: C4 1.371, C13 1.374
C11: N2 1.333, C7 1.503, C20 1.386
O12: C7 1.206
C13: N2 1.320, N5 1.323, O10 1.374
O15: C4 1.195
O17: C7 1.327, C19 1.434
C18: N5 1.334, H14 1.083, C20 1.387
C19: H1 1.086, H16 1.082, O17 1.434, H21 1.087
C20: H9 1.078, C11 1.386, C18 1.387
C22: H3 1.087, C4 1.494, H6 1.088, H8 1.083

Double bonds: C4=O15, C7=O12
Aromatic bonds: N2:C11, N2:C13, N5:C13, N5:C18, C11:C20, C18:C20

SMILES: COC(=O)c1ccnc(OC(C)=O)n1

Atoms in the order of the SMILES: C19, O17, C7, O12, C11, C20, C18, N5, C13, O10, C4, C22, O15, N2